Interaction energies, computed (isolated molecules, molecules kept rigid in the shapes that they have in contact, zero with the same shapes far apart, from a machine-learned potential, ±0.1 kcal/mol)

**CC#CCOC and C1CCOC1 (tetrahydrofuran), C···O**

| distance (Å) | energy (kcal/mol) |
| --- | --- |
| 2.96 | -2.9 |
| 3.16 | -5.1 |
| 3.36 | -5.6 |
| 3.56 | -5.3 |
| 3.76 | -4.7 |
| 4.06 | -3.7 |
| 4.36 | -2.8 |
| 4.86 | -1.7 |
| 5.36 | -1.1 |
| 6.36 | -0.5 |
| 7.36 | -0.3 |
| 9.36 | -0.1 |

**CN(C)C(Cl)Cl and O=c1cc[nH]c(=O)[nH]1 (uracil), N···H**

| distance (Å) | energy (kcal/mol) |
| --- | --- |
| 1.57 | -5.4 |
| 1.77 | -10.5 |
| 1.97 | -11.7 |
| 2.17 | -11.0 |
| 2.37 | -9.7 |
| 2.67 | -7.4 |
| 2.97 | -5.5 |
| 3.47 | -3.3 |
| 3.97 | -2.0 |
| 4.97 | -0.8 |
| 5.97 | -0.4 |
| 7.97 | -0.1 |

**C#CC(C)=C=O and CCl (chloromethane), C···Cl**

| distance (Å) | energy (kcal/mol) |
| --- | --- |
| 3.19 | -2.0 |
| 3.39 | -3.3 |
| 3.59 | -3.5 |
| 3.79 | -3.4 |
| 3.99 | -3.0 |
| 4.29 | -2.4 |
| 4.59 | -1.8 |
| 5.09 | -1.2 |
| 5.59 | -0.7 |
| 6.59 | -0.3 |
| 7.59 | -0.2 |
| 9.59 | -0.1 |

**CC[C@@H]([SiH3])Br and N#Cc1ccccc1 (benzonitrile), Si···C**

| distance (Å) | energy (kcal/mol) |
| --- | --- |
| 3.40 | -2.7 |
| 3.60 | -4.7 |
| 3.80 | -5.1 |
| 4.00 | -4.8 |
| 4.20 | -4.3 |
| 4.50 | -3.3 |
| 4.80 | -2.5 |
| 5.30 | -1.6 |
| 5.80 | -1.0 |
| 6.80 | -0.5 |
| 7.80 | -0.3 |
| 9.80 | -0.1 |

**CSC (dimethyl sulfide) and O=c1cc[nH]c(=O)[nH]1 (uracil), S···H**

| distance (Å) | energy (kcal/mol) |
| --- | --- |
| 1.91 | -4.8 |
| 2.11 | -9.0 |
| 2.31 | -9.9 |
| 2.51 | -9.4 |
| 2.71 | -8.3 |
| 3.01 | -6.4 |
| 3.31 | -4.8 |
| 3.81 | -3.0 |
| 4.31 | -1.9 |
| 5.31 | -0.9 |
| 6.31 | -0.4 |
| 8.31 | -0.2 |

**CBCC(N)=O and ClC(Cl)Cl (chloroform), B···Cl**

| distance (Å) | energy (kcal/mol) |
| --- | --- |
| 2.62 | -4.9 |
| 2.82 | -8.2 |
| 3.02 | -9.0 |
| 3.22 | -8.5 |
| 3.42 | -7.5 |
| 3.72 | -5.8 |
| 4.02 | -4.4 |
| 4.52 | -2.7 |
| 5.02 | -1.7 |
| 6.02 | -0.8 |
| 7.02 | -0.4 |
| 9.02 | -0.2 |